Calculated enthalpies of isomers (isolated molecules, 298.15 K, ±0.3 kcal/mol)

C13H18O2

isomer	ΔH relative to the lowest isomer listed (kcal/mol)
C=C[C@@H](CCO)C[C@H](C=C)c1ccco1	0.0
C=C[C@@H](CCO)C[C@@H](C=C)c1ccco1	1.0

C15H20N4O4

isomer	ΔH relative to the lowest isomer listed (kcal/mol)
CC[C@@H]1CN[C@@H]2CO[C@@H]2[C@H]1/C=C\c1cc(/C=N/O)nn1C(=O)O	0.0
CC[C@@H]1CN[C@@H]2CO[C@@H]2[C@H]1/C=C/c1cc(/C=N/O)nn1C(=O)O	2.0
CC[C@@H]1CN[C@@H]2CO[C@@H]2[C@@H]1/C=C\c1cc(/C=N/O)nn1C(=O)O	2.1
CC[C@@H]1CN[C@H]2CO[C@@H]2[C@H]1/C=C/c1cc(/C=N/O)nn1C(=O)O	10.6